Calculated bonds broken and formed (isolated molecules, 298.15 K, bond dissociation enthalpies in kcal/mol, ±0.6 kcal/mol)

COP(=O)(OC)OCc1ccc(Cl)cc1 + ammonia (N) -> Nc1ccc(Cl)cc1 + trimethyl phosphate (COP(=O)(OC)OC); broken C-C in COP(=O)(OC)OCc1ccc(Cl)cc1 104.0, N-H in ammonia (N) 107.2; formed C-N in Nc1ccc(Cl)cc1 104.5, C-H in trimethyl phosphate (COP(=O)(OC)OC) 99.8; ΔH 211.2 - 204.3 = 6.9 kcal/mol